Calculated electron affinities of radicals (isolated molecules, 298.15 K, ±0.6 kcal/mol):

radical: anion | electron affinity (kcal/mol)
CC(=O)N[CH]C(=O)Nc1cccc(N(C)C)c1: CC(=O)N[CH-]C(=O)Nc1cccc(N(C)C)c1 | 40.8
CC(=O)[CH]OC(C)=S: CC(=O)[CH-]OC(C)=S | 50.5
[CH2]C(=O)COC(C)=S: [CH2-]C(=O)COC(C)=S | 51.6
[CH2]C(=O)NCC(=O)Nc1cccc(N(C)C)c1: [CH2-]C(=O)NCC(=O)Nc1cccc(N(C)C)c1 | 51.8
[O]CC(Cl)c1ccc(S)cn1: [O-]CC(Cl)c1ccc(S)cn1 | 59.6
OCC(Cl)c1ccc([S])cn1: OCC(Cl)c1ccc([S-])cn1 | 68.7
CC(=O)NCC(=O)[N]c1cccc(N(C)C)c1: CC(=O)NCC(=O)[N-]c1cccc(N(C)C)c1 | 70.6
[C]#Cc1ccccc1-c1ccccc1: [C-]#Cc1ccccc1-c1ccccc1 | 75.7
CC(=O)[N]CC(=O)Nc1cccc(N(C)C)c1: CC(=O)[N-]CC(=O)Nc1cccc(N(C)C)c1 | 79.0
CC(C)c1ccc2c(c1)[N]C=C2[N+](=O)[O-]: CC(C)c1ccc2c([N+](=O)[O-])c[n-]c2c1 | 79.5
[O]B(O)c1nnc(C[N+](=O)[O-])[nH]1: O=[N+]([O-])Cc1nnc(B([O-])O)[nH]1 | 91.9
O=[N+]([O-])CC1=NN=C(B(O)O)[N]1: O=[N+]([O-])Cc1nnc(B(O)O)[n-]1 | 96.5